# Calculated vibrations (gas phase, harmonic)

## c1ccc([C@H]2O[C@@H]2c2ccccc2)cc1, C14H12O

Frequencies (harmonic, cm-1): 35, 49, 56, 91, 160, 211, 234, 338, 371, 411, 411, 432, 509, 520, 624, 626, 626, 630, 710, 710, 759, 765, 822, 855, 862, 863, 896, 906, 934, 946, 991, 991, 1007, 1007, 1017, 1017, 1048, 1049, 1095, 1098, 1119, 1130, 1173, 1173, 1194, 1194, 1206, 1246, 1272, 1314, 1329, 1350, 1354, 1378, 1453, 1487, 1500, 1535, 1537, 1634, 1635, 1656, 1656, 3120, 3126, 3172, 3173, 3183, 3183, 3192, 3192, 3200, 3200, 3209, 3209
Zero-point energy: 5.974 eV
Entropy at 298.15 K (vibrations below 60 cm^-1 counted as 60): 450.0 J/(mol K)
Rotational constants (GHz): 1.968, 0.260, 0.256

## c1ccc(C[C@H]2O[C@@H]2C2CC2)cc1, C12H14O

Frequencies (harmonic, cm-1): 23, 55, 56, 99, 156, 187, 251, 279, 307, 398, 410, 463, 532, 573, 617, 628, 712, 753, 765, 791, 820, 829, 844, 862, 917, 926, 936, 953, 990, 1006, 1018, 1029, 1051, 1057, 1078, 1091, 1096, 1108, 1132, 1142, 1157, 1173, 1200, 1207, 1223, 1229, 1235, 1272, 1312, 1338, 1366, 1376, 1414, 1464, 1472, 1489, 1509, 1515, 1533, 1632, 1654, 3039, 3088, 3112, 3126, 3149, 3151, 3165, 3169, 3180, 3189, 3197, 3207, 3237, 3250
Zero-point energy: 6.259 eV
Entropy at 298.15 K (vibrations below 60 cm^-1 counted as 60): 449.1 J/(mol K)
Rotational constants (GHz): 2.361, 0.346, 0.332

## c1ccc(O[C@H]2O[C@@H]2[C@H]2CO2)cc1, C10H10O3

Frequencies (harmonic, cm-1): 41, 49, 89, 105, 138, 216, 249, 336, 359, 419, 441, 513, 573, 600, 617, 650, 704, 768, 793, 828, 838, 842, 901, 912, 951, 975, 982, 1000, 1017, 1035, 1047, 1101, 1103, 1147, 1157, 1163, 1168, 1172, 1178, 1195, 1260, 1279, 1290, 1325, 1355, 1360, 1435, 1493, 1518, 1532, 1537, 1641, 1653, 3116, 3142, 3151, 3162, 3186, 3193, 3206, 3211, 3215, 3215
Zero-point energy: 4.950 eV
Entropy at 298.15 K (vibrations below 60 cm^-1 counted as 60): 437.7 J/(mol K)
Rotational constants (GHz): 2.501, 0.364, 0.350

## c1coc([C@H]2O[C@H]2c2cccs2)c1, C10H8O2S

Frequencies (harmonic, cm-1): 20, 32, 69, 131, 157, 211, 265, 377, 439, 448, 519, 568, 608, 609, 664, 706, 711, 748, 764, 800, 829, 859, 869, 880, 885, 904, 907, 921, 970, 1025, 1048, 1080, 1099, 1104, 1131, 1170, 1171, 1233, 1245, 1261, 1277, 1384, 1389, 1416, 1468, 1492, 1550, 1586, 1648, 3126, 3142, 3218, 3231, 3256, 3263, 3282, 3294
Zero-point energy: 4.244 eV
Entropy at 298.15 K (vibrations below 60 cm^-1 counted as 60): 433.8 J/(mol K)
Rotational constants (GHz): 1.191, 0.532, 0.474